## Bonds broken and formed, calculated (isolated molecules, 298.15 K, bond dissociation enthalpies in kcal/mol, machine-learned potential, ±0.6 kcal/mol)

O=C(O)C(Cc1ccccc1)NCl + Cl → O=C(O)C(Cl)(Cc1ccccc1)NCl + [H][H]
Broken: C-H in O=C(O)C(Cc1ccccc1)NCl 82.5, Cl-H in Cl 103.0
Formed: C-Cl in O=C(O)C(Cl)(Cc1ccccc1)NCl 66.1, H-H in [H][H] 104.1
ΔH = 185.5 - 170.2 = 15.3 kcal/mol